# Calculated conformers (gas phase, atoms numbered as in the SMILES, hydrogens last, machine-learned potential, ±0.004 eV)

## CCCC(=O)C(=O)CCC(=O)O

{"conformer": "1", "shape": "C1-C2-C3-C4 61°; C2-C3-C4-O5 -111°; C3-C4-C6-O7 24°; C4-C6-C8-C9 153°; C6-C8-C9-C10 -63°", "energy_above_the_lowest_ev": 0.000}
{"conformer": "2", "shape": "C1-C2-C3-C4 179°; C2-C3-C4-O5 0°; C3-C4-C6-O7 -13°; C4-C6-C8-C9 -162°; C6-C8-C9-C10 65°", "energy_above_the_lowest_ev": 0.000}
{"conformer": "3", "shape": "C1-C2-C3-C4 -72°; C2-C3-C4-O5 -8°; C3-C4-C6-O7 -15°; C4-C6-C8-C9 -161°; C6-C8-C9-C10 65°", "energy_above_the_lowest_ev": 0.004}
{"conformer": "4", "shape": "C1-C2-C3-C4 -71°; C2-C3-C4-O5 -10°; C3-C4-C6-O7 -12°; C4-C6-C8-C9 -172°; C6-C8-C9-C10 66°", "energy_above_the_lowest_ev": 0.004}
{"conformer": "5", "shape": "C1-C2-C3-C4 72°; C2-C3-C4-O5 10°; C3-C4-C6-O7 -7°; C4-C6-C8-C9 -167°; C6-C8-C9-C10 67°", "energy_above_the_lowest_ev": 0.005}

## CCCC(=O)C(=O)CCCl

{"conformer": "1", "shape": "C1-C2-C3-C4 180°; C2-C3-C4-O5 -1°; C3-C4-C6-O7 0°; C4-C6-C8-C9 -180°; C6-C8-C9-Cl10 180°", "energy_above_the_lowest_ev": 0.000}
{"conformer": "2", "shape": "C1-C2-C3-C4 -72°; C2-C3-C4-O5 -8°; C3-C4-C6-O7 0°; C4-C6-C8-C9 -179°; C6-C8-C9-Cl10 -180°", "energy_above_the_lowest_ev": 0.005}
{"conformer": "3", "shape": "C1-C2-C3-C4 179°; C2-C3-C4-O5 0°; C3-C4-C6-O7 -6°; C4-C6-C8-C9 -162°; C6-C8-C9-Cl10 72°", "energy_above_the_lowest_ev": 0.006}
{"conformer": "4", "shape": "C1-C2-C3-C4 -179°; C2-C3-C4-O5 0°; C3-C4-C6-O7 -20°; C4-C6-C8-C9 -53°; C6-C8-C9-Cl10 -52°", "energy_above_the_lowest_ev": 0.009}
{"conformer": "5", "shape": "C1-C2-C3-C4 -72°; C2-C3-C4-O5 -11°; C3-C4-C6-O7 23°; C4-C6-C8-C9 50°; C6-C8-C9-Cl10 50°", "energy_above_the_lowest_ev": 0.010}

## CCCC(=O)C(=O)CCF

{"conformer": "1", "shape": "C1-C2-C3-C4 -71°; C2-C3-C4-O5 -10°; C3-C4-C6-O7 4°; C4-C6-C8-C9 164°; C6-C8-C9-F10 -70°", "energy_above_the_lowest_ev": 0.000}
{"conformer": "2", "shape": "C1-C2-C3-C4 -72°; C2-C3-C4-O5 -10°; C3-C4-C6-O7 -20°; C4-C6-C8-C9 -59°; C6-C8-C9-F10 -54°", "energy_above_the_lowest_ev": 0.009}
{"conformer": "3", "shape": "C1-C2-C3-C4 64°; C2-C3-C4-O5 -110°; C3-C4-C6-O7 24°; C4-C6-C8-C9 58°; C6-C8-C9-F10 53°", "energy_above_the_lowest_ev": 0.009}
{"conformer": "4", "shape": "C1-C2-C3-C4 71°; C2-C3-C4-O5 9°; C3-C4-C6-O7 -14°; C4-C6-C8-C9 -62°; C6-C8-C9-F10 -55°", "energy_above_the_lowest_ev": 0.011}
{"conformer": "5", "shape": "C1-C2-C3-C4 179°; C2-C3-C4-O5 -100°; C3-C4-C6-O7 5°; C4-C6-C8-C9 -180°; C6-C8-C9-F10 -180°", "energy_above_the_lowest_ev": 0.015}

## CCCC(=O)C(=O)CN

{"conformer": "1", "shape": "C1-C2-C3-C4 180°; C2-C3-C4-O5 0°; C3-C4-C6-O7 0°; C4-C6-C8-N9 180°; C6-C8-N9-H19 -58°", "energy_above_the_lowest_ev": 0.000}
{"conformer": "2", "shape": "C1-C2-C3-C4 72°; C2-C3-C4-O5 8°; C3-C4-C6-O7 0°; C4-C6-C8-N9 180°; C6-C8-N9-H19 -58°", "energy_above_the_lowest_ev": 0.005}
{"conformer": "3", "shape": "C1-C2-C3-C4 179°; C2-C3-C4-O5 -99°; C3-C4-C6-O7 5°; C4-C6-C8-N9 179°; C6-C8-N9-H19 -58°", "energy_above_the_lowest_ev": 0.022}
{"conformer": "4", "shape": "C1-C2-C3-C4 -179°; C2-C3-C4-O5 -3°; C3-C4-C6-O7 0°; C4-C6-C8-N9 167°; C6-C8-N9-H19 36°", "energy_above_the_lowest_ev": 0.025}
{"conformer": "5", "shape": "C1-C2-C3-C4 65°; C2-C3-C4-O5 -103°; C3-C4-C6-O7 6°; C4-C6-C8-N9 180°; C6-C8-N9-H19 58°", "energy_above_the_lowest_ev": 0.032}